Distorted molecules, calculated positions (Å), relaxed positions (Å), forces (eV/Å, ±0.009) and work on the way back, half of force times distance (eV). Atoms in the order of the SMILES, hydrogens last

CS(=O)(=O)[C@H]1COC(=O)[C@H]1CCO

atom,x (Å),y (Å),z (Å),x0 (Å),y0 (Å),z0 (Å),Fx (eV/Å),Fy (eV/Å),Fz (eV/Å),work (eV)
C1,0.996,-1.873,1.170,0.990,-1.879,1.176,-1.211,1.906,0.229,-0.001
S2,2.029,-0.757,0.235,2.033,-0.795,0.250,0.922,-1.548,0.748,0.037
O3,2.424,0.306,1.120,2.451,0.278,1.100,0.065,-0.216,-0.560,0.010
O4,3.018,-1.599,-0.434,3.010,-1.599,-0.426,-0.901,1.148,0.536,0.006
C5,0.991,-0.094,-1.025,0.995,-0.096,-1.040,-0.058,0.630,-1.655,0.012
C6,0.465,-1.165,-2.016,0.476,-1.174,-1.985,0.904,-0.896,2.973,0.055
O7,-0.808,-1.509,-1.457,-0.812,-1.546,-1.462,-0.480,-0.328,-0.260,0.008
C8,-1.307,-0.538,-0.629,-1.293,-0.576,-0.655,0.815,-1.809,-1.170,0.055
O9,-2.344,-0.706,-0.089,-2.359,-0.684,-0.113,-1.264,0.144,0.748,0.002
C10,-0.345,0.553,-0.602,-0.307,0.580,-0.596,1.890,1.960,-0.006,0.062
C11,-0.292,1.451,0.601,-0.307,1.449,0.659,-0.174,-0.380,2.962,0.088
C12,-1.585,2.242,0.851,-1.581,2.264,0.867,1.064,0.134,1.104,0.012
O13,-2.609,1.577,1.509,-2.606,1.565,1.535,-0.435,-0.312,0.604,0.009
H14,0.614,-2.620,0.515,0.610,-2.662,0.526,-0.330,-0.578,-0.403,0.011
H15,0.168,-1.290,1.681,0.182,-1.320,1.640,0.946,-0.719,-0.719,0.032
H16,1.625,-2.284,1.916,1.639,-2.302,1.941,0.688,-0.427,0.627,0.016
H17,1.693,0.617,-1.534,1.687,0.588,-1.532,-0.667,-0.455,0.460,0.009
H18,0.354,-0.773,-2.970,0.342,-0.781,-2.992,-0.226,0.646,-1.797,0.019
H19,1.106,-2.067,-1.994,1.099,-2.062,-2.019,-0.452,0.503,-0.283,0.006
H20,-0.614,1.210,-1.439,-0.602,1.221,-1.437,-0.060,-0.131,-0.181,-0.001
H21,0.559,2.158,0.600,0.540,2.131,0.570,-0.377,-0.451,-0.518,0.017
H22,-0.115,0.849,1.571,-0.126,0.860,1.557,-0.236,0.776,-1.495,0.016
H23,-1.353,3.095,1.489,-1.344,3.118,1.500,0.162,-0.080,0.043,0.000
H24,-1.915,2.657,-0.050,-1.931,2.659,-0.095,-0.657,0.633,-1.746,0.045
H25,-2.821,0.757,1.060,-2.788,0.762,1.034,0.070,-0.153,-0.240,0.004

Sum of the work: 0.528 eV. Energy above the relaxed shape: 0.528 eV

C=CCCN(C)C=O

atom,x (Å),y (Å),z (Å),x0 (Å),y0 (Å),z0 (Å),Fx (eV/Å),Fy (eV/Å),Fz (eV/Å),work (eV)
C1,-1.471,0.443,1.960,-1.490,0.476,1.954,0.525,0.833,-0.467,0.010
C2,-1.529,0.643,0.628,-1.524,0.636,0.633,1.532,0.649,1.910,0.006
C3,-0.514,1.450,-0.178,-0.501,1.405,-0.143,1.600,-3.057,2.764,0.128
C4,0.179,0.542,-1.211,0.146,0.551,-1.235,-0.355,0.530,-3.089,0.045
N5,0.798,-0.719,-0.750,0.728,-0.673,-0.720,-2.968,3.253,-1.842,0.151
C6,1.853,-0.501,0.106,1.891,-0.580,0.126,4.225,-4.199,-0.718,0.239
C7,0.119,-1.856,-1.022,0.096,-1.855,-0.922,2.764,-1.502,4.136,0.174
O8,-0.948,-1.974,-1.507,-0.932,-2.005,-1.553,-2.146,-0.080,-1.912,0.028
H9,-0.693,0.905,2.580,-0.706,0.924,2.553,-0.261,-0.258,-0.233,0.002
H10,-2.257,-0.095,2.465,-2.244,-0.097,2.473,0.031,-0.164,0.050,0.001
H11,-2.339,0.159,0.198,-2.312,0.164,0.056,-1.264,-0.612,-1.516,0.089
H12,0.257,1.817,0.568,0.255,1.800,0.538,-0.890,-0.056,-0.868,0.014
H13,-1.014,2.235,-0.617,-0.965,2.264,-0.634,-0.718,1.833,-1.281,0.020
H14,-0.613,0.262,-2.007,-0.600,0.254,-1.968,1.312,0.302,1.278,0.032
H15,0.985,1.146,-1.785,0.926,1.123,-1.742,-1.128,-0.886,0.983,0.065
H16,1.687,-0.026,1.012,1.672,-0.043,1.050,-0.893,1.119,1.577,0.027
H17,2.736,-0.005,-0.421,2.700,-0.067,-0.394,-1.065,-0.596,0.651,0.046
H18,2.171,-1.612,0.381,2.227,-1.583,0.385,-0.003,2.213,-0.221,0.032
H19,0.623,-2.716,-0.426,0.630,-2.695,-0.455,-0.298,0.679,-1.200,0.023

Sum of the work: 1.133 eV. Energy above the relaxed shape: 1.172 eV

N#CCOC(F)(F)F

atom,x (Å),y (Å),z (Å),x0 (Å),y0 (Å),z0 (Å),Fx (eV/Å),Fy (eV/Å),Fz (eV/Å),work (eV)
N1,-0.885,2.518,0.667,-0.875,2.618,0.688,-0.815,1.248,0.671,0.065
C2,-0.132,1.725,0.340,-0.194,1.771,0.296,0.522,-1.727,-1.393,-0.025
C3,0.700,0.630,-0.252,0.697,0.723,-0.220,1.656,3.052,2.154,0.174
O4,0.610,-0.504,0.588,0.599,-0.478,0.538,1.291,1.435,-0.699,0.029
C5,-0.314,-1.256,0.122,-0.363,-1.331,0.129,-2.809,-4.876,-0.607,0.250
F6,-0.423,-2.302,0.946,-0.383,-2.347,0.962,0.221,0.015,-0.047,0.004
F7,-0.100,-1.807,-1.136,-0.126,-1.791,-1.103,0.433,1.042,1.095,0.021
F8,-1.535,-0.739,0.039,-1.566,-0.761,0.102,0.115,0.859,-0.075,-0.014
H9,1.729,1.041,-0.086,1.727,1.053,-0.121,-0.614,-0.792,-0.768,0.009
H10,0.454,0.470,-1.283,0.483,0.543,-1.272,-0.001,-0.258,-0.333,-0.011

Sum of the work: 0.502 eV. Energy above the relaxed shape: 0.497 eV

FC(F)(F)c1ccnc([SiH3])n1

atom,x (Å),y (Å),z (Å),x0 (Å),y0 (Å),z0 (Å),Fx (eV/Å),Fy (eV/Å),Fz (eV/Å),work (eV)
F1,1.324,2.317,1.424,1.334,2.418,1.459,-0.501,2.105,1.296,0.126
C2,0.718,2.537,0.208,0.792,2.377,0.244,3.972,-12.945,3.644,1.248
F3,1.628,2.873,-0.532,1.634,2.985,-0.598,3.679,4.936,-4.132,0.424
F4,-0.368,2.998,0.228,-0.333,3.086,0.272,-6.986,6.478,0.444,0.173
C5,0.505,1.030,-0.145,0.531,0.951,-0.187,-2.951,-4.723,-1.719,0.184
C6,1.017,0.507,-1.391,1.138,0.405,-1.303,2.092,0.336,0.585,0.135
C7,0.852,-0.959,-1.647,0.808,-0.915,-1.586,-1.104,3.533,1.461,0.147
N8,-0.073,-1.581,-0.885,-0.032,-1.622,-0.832,-0.188,-2.251,0.219,0.048
C9,-0.788,-1.201,0.274,-0.564,-0.997,0.234,17.648,14.042,-14.771,3.704
Si10,-1.812,-1.801,1.148,-1.780,-1.954,1.318,-5.685,-11.786,13.825,1.986
N11,-0.440,0.224,0.655,-0.314,0.274,0.584,1.198,-0.195,-1.482,0.123
H12,1.811,1.282,-2.003,1.822,0.968,-1.916,-2.479,-2.734,1.484,0.480
H13,1.466,-1.391,-2.516,1.230,-1.422,-2.444,-1.491,0.003,1.580,0.233
H14,-1.364,-1.684,2.665,-1.509,-1.625,2.726,-0.522,0.369,-1.397,0.006
H15,-3.059,-1.601,1.081,-3.147,-1.536,0.962,-6.054,1.342,-0.736,0.354
H16,-1.530,-3.386,1.087,-1.608,-3.392,1.069,-0.627,1.491,-0.299,0.023

Sum of the work: 9.394 eV. Energy above the relaxed shape: 8.686 eV

CP(C)(=O)C[SiH3]

atom,x (Å),y (Å),z (Å),x0 (Å),y0 (Å),z0 (Å),Fx (eV/Å),Fy (eV/Å),Fz (eV/Å),work (eV)
C1,-1.943,0.470,-0.718,-2.064,0.438,-0.765,-11.444,-7.507,2.835,0.746
P2,-0.612,0.582,0.037,-0.497,0.541,0.116,13.620,-0.460,6.927,1.066
C3,-0.696,-0.257,1.850,-0.760,-0.407,1.626,-5.186,-3.283,-7.493,1.251
O4,0.130,1.841,0.283,-0.034,1.925,0.352,-1.415,1.348,-0.240,0.164
C5,0.889,-0.425,-0.983,0.684,-0.424,-0.843,-5.701,-4.162,9.286,1.232
Si6,2.403,-0.060,-0.280,2.451,-0.050,-0.308,4.458,-0.670,0.031,0.103
H7,-2.881,0.867,-0.248,-2.833,0.939,-0.181,1.035,-0.048,0.514,0.040
H8,-2.391,-0.655,-0.964,-2.357,-0.597,-0.941,1.729,2.452,0.783,0.110
H9,-2.018,0.885,-1.527,-1.961,0.952,-1.720,0.036,4.625,-9.079,1.032
H10,-1.225,-1.411,1.377,-1.135,-1.407,1.414,1.721,2.735,1.684,0.114
H11,-1.669,0.196,2.024,-1.479,0.126,2.246,0.791,0.424,2.036,0.286
H12,0.260,-0.470,2.168,0.181,-0.479,2.170,1.504,0.366,1.619,-0.059
H13,0.313,-1.360,-0.586,0.471,-1.491,-0.761,1.691,0.519,-1.491,0.230
H14,0.634,-0.180,-1.841,0.579,-0.141,-1.893,-1.800,1.787,-8.272,0.299
H15,2.736,1.235,-0.704,2.845,1.302,-0.727,0.537,1.416,-0.542,0.083
H16,3.524,-1.026,-0.891,3.345,-1.040,-0.941,-1.130,0.834,0.656,0.079
H17,2.647,-0.032,1.142,2.568,-0.187,1.156,-0.447,-0.379,0.745,0.052

Sum of the work: 6.830 eV. Energy above the relaxed shape: 6.885 eV

CN(CC(=O)O)[N+](=O)[O-]

atom,x (Å),y (Å),z (Å),x0 (Å),y0 (Å),z0 (Å),Fx (eV/Å),Fy (eV/Å),Fz (eV/Å),work (eV)
C1,1.310,-1.179,0.169,1.342,-1.193,0.194,1.880,-0.500,0.825,0.044
N2,0.581,-0.094,0.763,0.559,-0.100,0.759,-0.283,-0.096,-0.316,0.004
C3,0.187,0.988,-0.100,0.187,1.002,-0.092,0.072,0.567,0.521,0.006
C4,-0.924,0.616,-1.051,-0.904,0.638,-1.077,0.134,0.131,-1.298,0.020
O5,-1.358,-0.483,-1.259,-1.346,-0.467,-1.235,-0.015,0.010,0.492,0.006
O6,-1.285,1.696,-1.780,-1.302,1.716,-1.769,-0.716,-0.176,-0.128,0.004
N7,-0.432,-0.523,1.604,-0.448,-0.506,1.619,1.720,-1.210,0.321,-0.022
O8,-0.300,-1.617,2.126,-0.337,-1.614,2.109,-0.004,-0.179,-0.230,0.002
O9,-1.280,0.268,1.835,-1.334,0.301,1.849,-2.285,1.689,0.512,0.093
H10,2.104,-0.710,-0.438,2.098,-0.740,-0.441,-0.437,-0.427,0.129,0.008
H11,1.799,-1.737,1.000,1.827,-1.740,0.994,-0.269,0.372,-0.767,-0.002
H12,0.713,-1.881,-0.391,0.719,-1.868,-0.391,-0.301,0.035,-0.342,-0.001
H13,-0.160,1.845,0.502,-0.142,1.846,0.505,0.317,-0.351,-0.318,0.002
H14,1.098,1.276,-0.648,1.074,1.306,-0.645,-0.564,0.020,0.041,0.007
H15,-2.021,1.425,-2.376,-1.992,1.420,-2.378,0.753,0.117,0.559,0.010

Sum of the work: 0.181 eV. Energy above the relaxed shape: 0.180 eV